## Electron affinities of radicals (calculated, gas phase, 298.15 K, ±1.9 kJ/mol)

radical: anion; electron affinity (kJ/mol)
N#C[C]1CNCOC1: N#C[C-]1CNCOC1; 171
N#CC1C[N]COC1: N#CC1C[N-]COC1; 184